Computed positions (Å), relaxed molecules. Atoms in the order of the SMILES, hydrogens last

30
C10H18OS
C -2.871 1.347 2.145
C -1.857 0.503 1.939
C -1.552 -0.601 2.911
C -0.982 0.635 0.717
C -1.072 -0.589 -0.197
C -0.227 -0.413 -1.457
C 1.223 -0.114 -1.094
S 2.225 0.223 -2.572
C 2.316 -1.465 -3.182
O 3.591 0.555 -2.095
C 1.324 1.106 -0.186
C 0.482 0.908 1.070
H -3.506 1.263 3.017
H -3.088 2.143 1.445
H -2.264 -0.597 3.734
H -0.550 -0.494 3.327
H -1.595 -1.579 2.428
H -1.349 1.497 0.149
H -2.112 -0.770 -0.469
H -0.723 -1.475 0.342
H -0.622 0.419 -2.048
H -0.301 -1.310 -2.073
H 1.688 -0.975 -0.602
H 1.329 -1.818 -3.474
H 2.750 -2.091 -2.404
H 2.970 -1.440 -4.050
H 2.369 1.286 0.063
H 0.966 1.986 -0.731
H 0.552 1.790 1.708
H 0.886 0.066 1.641

SMILES: C=C(C)[C@@H]1CC[C@@H]([S@](C)=O)CC1

23
C9H12N2
C 0.305 2.740 0.819
N 1.508 2.048 0.422
C 2.721 2.468 1.095
C 1.408 0.733 0.065
C 0.269 0.019 -0.112
C 0.330 -1.339 -0.579
C -0.707 -2.179 -0.816
C -2.093 -1.837 -0.645
C -3.129 -2.673 -0.866
C -2.940 -4.020 -1.297
N -2.790 -5.115 -1.647
H -0.448 2.654 0.038
H 0.534 3.793 0.961
H -0.111 2.340 1.751
H 3.572 1.946 0.666
H 2.865 3.538 0.953
H 2.689 2.260 2.170
H 2.362 0.252 -0.117
H -0.692 0.470 0.092
H 1.327 -1.728 -0.757
H -0.489 -3.184 -1.158
H -2.338 -0.834 -0.318
H -4.150 -2.352 -0.720

SMILES: CN(C)/C=C/C=C\C=C/C#N